Electron affinities of radicals, calculated (gas phase, 298.15 K, ±0.5 kcal/mol)

{"radical": "CC#CC[C](C#N)C(F)(F)F", "anion": "CC#CC[C-](C#N)C(F)(F)F", "electron_affinity_kcal_per_mol": 58.6}